Calculated electron affinities of radicals (isolated molecules, 298.15 K, from a machine-learned potential, ±2 kJ/mol):

radical,anion,electron affinity (kJ/mol)
COc1cccc([O])n1,COc1cccc([O-])n1,249
[O]CCCOCCCO,[O-]CCCOCCCO,259
[NH]Nc1nccnn1,[NH-]Nc1nccnn1,116
N[N]c1nccnn1,N[N-]c1nccnn1,179
CC(C)(C)C[N]CC#N,CC(C)(C)C[N-]CC#N,160
CC(C)(C)CN[CH]C#N,CC(C)(C)CN[CH-]C#N,96